**Calculated geometry (gas phase, Å, at the energy minimum)**

17
C7H8FN
C -1.1242 1.1200 -1.6780
H 2.0514 -2.7333 1.0942
H -1.1331 2.3533 1.4717
H 1.1070 -1.9467 -0.8380
H -1.9578 2.8957 -0.8013
C -0.2083 0.5178 0.8834
C -0.4109 -0.0263 -1.4244
C 0.0630 -0.3744 -0.1556
H 0.1441 0.2988 1.8803
C -1.3962 1.9914 -0.6230
C 1.5235 -1.7900 1.1997
H 0.8839 -1.8638 2.0784
N 0.7266 -1.5738 0.0138
F -0.1306 -0.8781 -2.4364
H 2.2544 -0.9936 1.3727
C -0.9342 1.6836 0.6476
H -1.4586 1.3194 -2.6854
SMILES: CNc1ccccc1F

36
C13H14N4O4S
H -0.6899 3.3525 2.0620
S -2.6196 -0.9525 0.6643
C -2.0041 -2.6457 0.2623
H -2.1062 -2.5891 2.4591
O 0.0435 -3.0726 -0.8394
H 1.2164 0.7677 -3.2291
C 0.7595 1.4809 -2.5539
C 2.3398 -1.4154 0.7913
N 2.1855 -3.3416 1.8593
H -0.8546 3.9969 -0.1206
O 0.1079 -2.3452 1.3054
H -2.0390 -3.3747 -1.4814
C -2.6945 -2.5357 1.5552
O -2.6282 -3.3627 -0.7168
O 3.5657 -1.8520 1.0808
H 0.5035 2.9977 -4.0556
C -0.3931 3.2887 -0.7926
H -2.0885 2.5127 1.3722
C 2.1811 -0.1262 0.0668
C -1.1049 2.3722 1.8334
H 1.0491 -0.8162 -1.4860
C 1.4720 -2.3385 1.2736
N -0.1914 1.6219 0.9950
H -0.5022 4.6160 -2.4681
N 3.4143 -3.0945 1.7738
H 3.0805 0.0587 -0.5287
N 0.9539 -0.1541 -0.7269
H -0.3576 0.6238 1.0347
C -0.1991 3.6360 -2.1279
C -0.0194 2.0290 -0.3244
C -0.5128 -2.7186 0.1620
H 2.0914 0.6829 0.7932
H -3.6710 -2.9976 1.5811
H -1.2317 1.8352 2.7695
C 0.3624 2.7336 -3.0180
C 0.5813 1.1267 -1.2255
SMILES: CNc1ccccc1NCc1onnc1OC(=O)[C@@]1(O)CS1

21
C8H10FNO
C -2.5168 1.6544 0.2003
O -1.5020 1.0113 -0.4698
H 2.9509 0.2808 -1.7617
H -2.8312 2.4875 -0.4201
C -0.1818 -1.2707 2.1225
H -2.0631 -0.2571 1.8537
H 0.0984 0.8841 -2.0057
C 1.4309 -0.9466 0.3567
C -1.0740 -0.4274 1.4559
H -0.4762 -1.7308 3.0539
H -2.1995 1.9682 1.1946
N 0.8974 0.5659 -1.4862
C 2.0096 0.0910 -2.2767
F -3.6063 0.8243 0.3613
H 2.4027 -1.1594 -0.0634
C 1.0610 -1.5266 1.5695
H 1.9496 -0.9798 -2.4962
C -0.6946 0.1614 0.2654
H 1.7533 -2.1867 2.0720
C 0.5641 -0.0845 -0.3125
H 2.0277 0.6404 -3.2136
SMILES: CNc1ccccc1OCF

49
C18H26FNO2S
C 1.1231 4.2064 1.4378
H 3.2947 -1.7441 -1.0216
H -1.4563 -1.9857 -1.4797
C -0.4076 1.9112 1.3561
O -2.6836 0.6813 1.1430
C -2.0375 -2.6031 0.4957
C 0.6517 2.0097 2.2517
C 0.7480 -0.8161 -0.1469
H 0.3476 -5.0518 0.3848
H -2.5007 2.2226 -0.1127
C -2.2414 4.0290 -1.1350
C -1.7679 -1.5203 -0.5464
H -2.7152 -1.0218 -0.7522
C 2.4761 -1.5377 -1.7182
S -1.2779 0.3863 1.2993
C -0.7444 2.9764 0.4903
C 1.4252 3.1596 2.3024
H 1.9241 -3.2492 0.4462
H -3.1250 3.7476 -1.7003
H 0.9642 -1.1199 0.8782
C 1.2861 -3.3478 -0.4382
H 0.4256 -2.0548 -1.9139
H -2.5469 -2.1602 1.3518
H 2.6881 -2.0658 -2.6473
H 1.7178 5.1092 1.4568
H 1.8143 -4.0084 -1.1307
H 3.2349 0.4924 -2.0849
H -0.2274 -2.7560 1.6627
O -0.8558 -0.4062 2.4213
C 1.1472 -1.9822 -1.0979
H 2.4681 0.4764 0.2073
H 1.1584 1.3158 -0.5924
H 2.2474 3.2359 2.9975
H 0.8535 1.1673 2.8977
F -0.7296 -4.3743 -1.1473
H -1.2584 -4.1610 1.6963
C 2.3063 -0.0369 -1.8770
H -1.4837 4.3654 -1.8416
N -1.7815 2.8672 -0.4065
H -2.7401 -3.3022 0.0414
H -0.8614 0.3585 -0.9788
H -2.4976 4.8653 -0.4777
C 1.6831 0.3637 -0.5417
H -0.1582 4.9632 -0.0941
C 0.0322 -4.0824 -0.0049
H 1.6134 0.1703 -2.6966
C -0.8495 -3.3950 1.0359
C 0.0583 4.1257 0.5515
C -0.7417 -0.4235 -0.2211
SMILES: CNc1ccccc1S(=O)(=O)[C@@H]1CCC[C@@H](F)C[C@@H]2CCC[C@H]21